Geometry and vibrations, computed (gas phase, Å, at the energy minimum)

CCC[C@@H](F)CN, C5H12FN

19
CCC[C@@H](F)CN
H -1.938 -3.063 -0.393
N -2.218 -2.507 0.405
H 2.049 0.394 0.616
H 0.069 -1.458 -0.750
H -2.191 -0.541 1.067
F 0.280 -1.381 1.236
C 1.844 2.306 -0.355
H 2.914 2.468 -0.480
C -0.336 -0.876 0.083
H 1.864 0.294 -1.122
C 0.024 0.583 -0.057
H 1.525 2.848 0.535
C 1.517 0.825 -0.232
C -1.826 -1.120 0.217
H -1.733 -2.889 1.206
H -0.520 0.986 -0.916
H -0.339 1.114 0.827
H -2.321 -0.731 -0.674
H 1.336 2.748 -1.212

Harmonic vibrations (cm^-1): 79, 88, 125, 147, 249, 254, 296, 323, 384, 474, 566, 748, 822, 857, 893, 914, 974, 1045, 1061, 1086, 1122, 1162, 1168, 1218, 1272, 1288, 1337, 1352, 1379, 1403, 1410, 1420, 1431, 1475, 1487, 1503, 1509, 1518, 1670, 3024, 3029, 3034, 3036, 3047, 3067, 3087, 3097, 3111, 3118, 3504, 3589
Zero-point energy: 450.1 kJ/mol
Entropy at 298.15 K (vibrations below 60 cm^-1 counted as 60): 382.6 J/(mol K)
Rotational constants (GHz): 6.899, 1.117, 1.020

CN(C)[C@@H](CN)C[C@@H]1CO1, C7H16N2O

26
CN(C)[C@@H](CN)C[C@@H]1CO1
N 0.405 -1.452 0.499
H 1.640 0.440 1.643
H 0.862 -1.986 -1.487
H -1.484 -0.582 0.122
O -0.115 2.874 -0.715
H -1.074 -2.416 1.699
C -0.008 -2.140 1.715
H 0.935 -3.291 -0.316
C -0.426 -0.273 0.233
H -0.792 0.241 2.292
H 0.176 -1.528 2.593
H 0.945 2.578 -2.532
C 0.381 -2.400 -0.605
C -0.358 0.709 1.410
C 0.014 0.400 -1.070
H 1.092 0.568 -1.045
C -0.049 2.748 -2.139
H -0.664 3.450 -2.686
H -0.643 -2.705 -0.873
N 0.975 1.198 1.734
H -1.762 1.690 -1.295
H -0.199 -0.251 -1.918
H 1.239 1.909 1.065
H 0.577 -3.051 1.818
H -0.990 1.567 1.188
C -0.677 1.706 -1.330

Harmonic vibrations (cm^-1): 53, 75, 103, 131, 153, 208, 236, 249, 318, 329, 344, 370, 412, 454, 483, 524, 634, 779, 802, 860, 880, 917, 941, 961, 983, 1055, 1068, 1073, 1098, 1118, 1135, 1149, 1162, 1175, 1183, 1206, 1236, 1277, 1284, 1298, 1309, 1360, 1374, 1403, 1408, 1442, 1456, 1475, 1480, 1498, 1502, 1512, 1520, 1534, 1537, 1669, 2879, 2933, 2944, 3046, 3069, 3091, 3094, 3098, 3109, 3112, 3122, 3139, 3142, 3207, 3495, 3581
Zero-point energy: 617.6 kJ/mol
Entropy at 298.15 K (vibrations below 60 cm^-1 counted as 60): 436.1 J/(mol K)
Rotational constants (GHz): 2.279, 0.829, 0.672

CN(C)[C@@H](CN)CP(C)C, C7H19N2P

29
CN(C)[C@@H](CN)CP(C)C
H 1.780 -0.177 1.612
C -0.535 0.678 -0.507
H -0.080 3.084 -1.991
H 2.892 1.980 -1.430
H -1.410 1.053 0.031
H -0.642 3.691 -0.419
C -0.863 -0.449 2.172
H -1.721 -1.362 -1.741
H -0.561 0.602 2.281
C 2.075 1.260 -1.378
H -1.044 -3.203 0.409
H 1.445 -1.648 2.536
H -2.129 -3.558 -0.763
C 1.335 -1.179 1.558
H -0.754 -0.933 3.142
H 0.984 4.082 -0.977
H 2.498 0.296 -1.100
N -0.071 -1.173 1.195
H -2.440 -1.248 -0.137
H -1.918 -0.481 1.901
H -0.758 0.777 -1.575
C -1.554 -1.595 -0.688
H 0.515 -1.184 -0.774
H 1.891 -1.775 0.835
H 1.614 1.176 -2.364
N -1.298 -3.022 -0.555
C 0.219 3.306 -0.965
P 0.867 1.814 -0.109
C -0.337 -0.813 -0.200

Harmonic vibrations (cm^-1): 48, 70, 92, 118, 147, 188, 197, 210, 230, 232, 261, 265, 278, 294, 310, 327, 392, 419, 514, 554, 683, 728, 737, 762, 809, 831, 875, 890, 928, 963, 970, 1033, 1054, 1070, 1083, 1121, 1135, 1166, 1186, 1197, 1237, 1269, 1313, 1314, 1326, 1330, 1344, 1413, 1429, 1442, 1453, 1467, 1469, 1472, 1476, 1482, 1490, 1502, 1515, 1520, 1532, 1634, 2964, 2968, 2974, 3003, 3020, 3022, 3047, 3061, 3065, 3071, 3072, 3108, 3109, 3111, 3114, 3124, 3126, 3497, 3590
Zero-point energy: 686.9 kJ/mol
Entropy at 298.15 K (vibrations below 60 cm^-1 counted as 60): 481.4 J/(mol K)
Rotational constants (GHz): 1.613, 0.658, 0.604